Calculated bond dissociation enthalpy by substituent (gas phase, 298.15 K, machine-learned potential, ±0.6 kcal/mol)

substituent	molecule	product	bond dissociation enthalpy (kcal/mol)
formyl	O=C[SiH2]Cc1ccc(F)cc1	O=C[SiH]Cc1ccc(F)cc1 + [H]	88.8
trimethylsilyl	C[Si](C)(C)[SiH2]Cc1ccc(F)cc1	C[Si](C)(C)[SiH]Cc1ccc(F)cc1 + [H]	89.0
H	Fc1ccc(C[SiH3])cc1	Fc1ccc(C[SiH2])cc1 + [H]	92.2
tert-butyl	CC(C)(C)[SiH2]Cc1ccc(F)cc1	CC(C)(C)[SiH]Cc1ccc(F)cc1 + [H]	93.1
cyanomethyl	N#CC[SiH2]Cc1ccc(F)cc1	N#CC[SiH]Cc1ccc(F)cc1 + [H]	93.3

substituent	molecule	product	bond dissociation enthalpy (kcal/mol)
amino	Nc1ccc(Cc2ccccc2)o1	Nc1c[c]c(Cc2ccccc2)o1 + [H]	119.6
methoxy	COc1ccc(Cc2ccccc2)o1	COc1c[c]c(Cc2ccccc2)o1 + [H]	120.0
vinyl	C=Cc1ccc(Cc2ccccc2)o1	C=Cc1c[c]c(Cc2ccccc2)o1 + [H]	120.3
ethynyl	C#Cc1ccc(Cc2ccccc2)o1	C#Cc1c[c]c(Cc2ccccc2)o1 + [H]	120.6
nitro	O=[N+]([O-])c1ccc(Cc2ccccc2)o1	O=[N+]([O-])c1c[c]c(Cc2ccccc2)o1 + [H]	121.0

substituent	molecule	product	bond dissociation enthalpy (kcal/mol)
oxiranyl	O=C(C[SiH3])OC(=O)CC1CO1	O=C([CH][SiH3])OC(=O)CC1CO1 + [H]	95.5
fluoromethyl	O=C(C[SiH3])OC(=O)CCF	O=C([CH][SiH3])OC(=O)CCF + [H]	95.7
formyl	O=CCC(=O)OC(=O)C[SiH3]	O=CCC(=O)OC(=O)[CH][SiH3] + [H]	95.8
H	CC(=O)OC(=O)C[SiH3]	CC(=O)OC(=O)[CH][SiH3] + [H]	95.9
benzyl	O=C(C[SiH3])OC(=O)CCc1ccccc1	O=C([CH][SiH3])OC(=O)CCc1ccccc1 + [H]	98.2